**Calculated bond lengths and angles (gas phase, atoms numbered as in the SMILES, hydrogens last)**

NNc1cnccc1COc1ccc(CO)c(C(F)F)c1

bond: length (Å)
- N1-N2: 1.414
- N2-C3: 1.397
- C3:C4: 1.398
- C4:N5: 1.334
- N5:C6: 1.333
- C6:C7: 1.389
- C7:C8: 1.386
- C8-C9: 1.495
- C9-O10: 1.431
- O10-C11: 1.361
- C11:C12: 1.395
- C12:C13: 1.383
- C13:C14: 1.398
- C14-C15: 1.506
- C15-O16: 1.421
- C14:C17: 1.394
- C17-C18: 1.501
- C18-F19: 1.362
- C18-F20: 1.363
- C17:C21: 1.396
- C8:C3: 1.402
- C21:C11: 1.389
- N1-H22: 1.009
- N1-H23: 1.013
- N2-H24: 1.010
- C4-H25: 1.079
- C6-H26: 1.082
- C7-H27: 1.082
- C9-H28: 1.095
- C9-H29: 1.091
- C12-H30: 1.081
- C13-H31: 1.082
- C15-H32: 1.093
- C15-H33: 1.090
- O16-H34: 0.960
- C18-H35: 1.085
- C21-H36: 1.079

angle: value (degrees)
- N1-N2-C3: 115.5
- N2-C3-C4: 122.9
- N2-C3-C8: 119.1
- C4-C3-C8: 118.0
- C3-C4-N5: 123.6
- C4-N5-C6: 118.0
- N5-C6-C7: 122.7
- C6-C7-C8: 119.6
- C7-C8-C9: 121.0
- C7-C8-C3: 118.1
- C9-C8-C3: 120.9
- C8-C9-O10: 108.3
- C9-O10-C11: 117.2
- O10-C11-C12: 115.7

NNc1cnccc1Cc1cc2n[nH]cc2cc1NO

bond: length (Å)
- N1-N2: 1.410
- N2-C3: 1.393
- C3:C4: 1.399
- C4:N5: 1.335
- N5:C6: 1.331
- C6:C7: 1.391
- C7:C8: 1.389
- C8-C9: 1.511
- C9-C10: 1.515
- C10:C11: 1.370
- C11:C12: 1.415
- C12:N13: 1.344
- N13:N14: 1.339
- N14:C15: 1.350
- C15:C16: 1.390
- C16:C17: 1.417
- C17:C18: 1.368
- C18-N19: 1.419
- N19-O20: 1.422
- C8:C3: 1.408
- C18:C10: 1.444
- C16:C12: 1.421
- N1-H21: 1.011
- N1-H22: 1.015
- N2-H23: 1.007
- C4-H24: 1.081
- C6-H25: 1.082
- C7-H26: 1.083
- C9-H27: 1.091
- C9-H28: 1.092
- C11-H29: 1.083
- N14-H30: 1.004
- C15-H31: 1.075
- C17-H32: 1.078
- N19-H33: 1.014
- O20-H34: 0.960

angle: value (degrees)
- N1-N2-C3: 119.9
- N2-C3-C4: 122.0
- N2-C3-C8: 120.0
- C4-C3-C8: 117.9
- C3-C4-N5: 124.3
- C4-N5-C6: 117.4
- N5-C6-C7: 122.7
- C6-C7-C8: 120.5
- C7-C8-C9: 120.9
- C7-C8-C3: 117.2
- C9-C8-C3: 121.9
- C8-C9-C10: 116.1
- C9-C10-C11: 119.7
- C9-C10-C18: 120.3

NNc1cnccn1

bond: length (Å)
- N1-N2: 1.409
- N2-C3: 1.378
- C3:C4: 1.414
- C4:N5: 1.316
- N5:C6: 1.347
- C6:C7: 1.378
- C7:N8: 1.343
- N8:C3: 1.325
- N1-H9: 1.012
- N1-H10: 1.015
- N2-H11: 1.005
- C4-H12: 1.084
- C6-H13: 1.080
- C7-H14: 1.082

angle: value (degrees)
- N1-N2-C3: 119.7
- N2-C3-C4: 119.8
- N2-C3-N8: 118.7
- C4-C3-N8: 121.6
- C3-C4-N5: 122.0
- C4-N5-C6: 116.6
- N5-C6-C7: 121.3
- C6-C7-N8: 122.7
- C7-N8-C3: 115.9

NNc1cncn1CO

bond: length (Å)
- N1-N2: 1.441
- N2-C3: 1.403
- C3:C4: 1.368
- C4:N5: 1.378
- N5:C6: 1.310
- C6:N7: 1.362
- N7-C8: 1.447
- C8-O9: 1.395
- N7:C3: 1.376
- N1-H10: 1.016
- N1-H11: 1.011
- N2-H12: 1.012
- C4-H13: 1.077
- C6-H14: 1.077
- C8-H15: 1.086
- C8-H16: 1.091
- O9-H17: 0.970

angle: value (degrees)
- N1-N2-C3: 111.4
- N2-C3-C4: 133.2
- N2-C3-N7: 120.6
- C4-C3-N7: 106.1
- C3-C4-N5: 110.1
- C4-N5-C6: 105.0
- N5-C6-N7: 112.6
- C6-N7-C8: 128.2
- C6-N7-C3: 106.1
- C8-N7-C3: 125.4
- N7-C8-O9: 112.6